Computed isomers (isolated molecules, 298.15 K, ±0.02 eV):

C6H7F3N2

isomer: relative enthalpy (eV)
- C[C@@H](c1c[nH]cn1)C(F)(F)F: 0.000
- CCc1nc(C(F)(F)F)c[nH]1: 0.048
- CCc1c[nH]c(C(F)(F)F)n1: 0.200
- CCc1cc(C(F)(F)F)n[nH]1: 0.656

C7H14O5S

- CC(C)[C@@H]1CO[C@@H](OS(=O)(=O)O)C1: 0.000
- CC(C)COC(=O)[C@@H](O)S(C)(=O)=O: 0.262
- CC(C)[C@@H](O)C(=O)OCS(C)(=O)=O: 0.320
- CS(=O)(=O)CC(=O)C[C@@H](O)CCO: 0.602
- CO[C@@](O)(CCC(C)=O)S(C)(=O)=O: 0.667
- COC(C[S@@](C)=O)(OC)OC(C)=O: 1.204
- CC(=O)CCOCOCS(C)(=O)=O: 1.265
- COC(=O)CC(OC)(OC)[S@@](C)=O: 1.667